# Deprotonation enthalpies, computed (gas phase, 298.15 K, ±0.7 kcal/mol)

## Nc1ccc(C=NOC(=O)CCCO)cc1

ion formed                    atom  deprotonation enthalpy (kcal/mol)
[NH-]c1ccc(C=NOC(=O)CCCO)cc1  N     344.7
Nc1ccc(C=NOC(=O)[CH-]CCO)cc1  C     357.8
Nc1ccc(C=NOC(=O)CCC[O-])cc1   O     371.2

## CC1CC1NC(=O)Nc1ccnc2ccc(C(N)=O)c(N(C)C)c12

ion formed                                      atom  deprotonation enthalpy (kcal/mol)
CC1CC1NC(=O)[N-]c1ccnc2ccc(C(N)=O)c(N(C)C)c12   N     337.0
CC1CC1NC(=O)Nc1ccnc2ccc(C([NH-])=O)c(N(C)C)c12  N     343.8
CC1CC1[N-]C(=O)Nc1ccnc2ccc(C(N)=O)c(N(C)C)c12   N     344.9